Heats of reaction (calculated, gas phase, 298.15 K, ±3 kJ/mol):

reaction: type, reaction enthalpy (kJ/mol)
- COc1ccc(CC(N)(O)C(C)=O)cc1 + C#N (hydrogen cyanide) ⇌ COc1ccc(CC(N)(O)C(C)(O)C#N)cc1: addition of hydrogen cyanide to the carbonyl group, -49.0
- COc1ccc(CC(N)(O)C(C)=O)cc1 + ClCl (chlorine) ⇌ CC(=O)C(N)(O)Cc1ccc(OCCl)cc1 + Cl (hydrogen chloride): chlorination of a saturated carbon, -126.8
- CC(=O)Nc1cc(C(=O)O)[nH]n1 + ClCl (chlorine) ⇌ O=C(CCl)Nc1cc(C(=O)O)[nH]n1 + Cl (hydrogen chloride): chlorination of a saturated carbon, -110.4
- CC(=O)Nc1cc(C(=O)O)[nH]n1 + C (methane) ⇌ CC (ethane) + O=CNc1cc(C(=O)O)[nH]n1: exchange of groups with methane, 37.6
- COC(O)CCO ⇌ COC(O)CC=O + [H][H] (hydrogen): loss of hydrogen from the alcohol, 76.6
- COC(O)CCO ⇌ C=CC(O)OC + O (water): loss of water, 51.1
- CC(=O)NCC(=O)CC(=O)N=[N+]=[N-] + C#N (hydrogen cyanide) ⇌ CC(=O)NCC(O)(C#N)CC(=O)N=[N+]=[N-]: addition of hydrogen cyanide to the carbonyl group, -60.3
- CC(=O)NCC(=O)CC(=O)N=[N+]=[N-] + [H][H] (hydrogen) ⇌ CC(=O)NCC(O)CC(=O)N=[N+]=[N-]: hydrogenation of the C=O bond, -78.1
- COC(=O)C#CC12NCNC1CC2Cl + C (methane) ⇌ CC#CC12NCNC1CC2Cl + COC=O (methyl formate): exchange of groups with methane, 18.8
- COC(=O)C#CC12NCNC1CC2Cl ⇌ COC(=O)C#CC12C=CC1NCN2 + Cl (hydrogen chloride): loss of hydrogen chloride, 75.4
- Cc1oc(C(=O)O)cc1S(C)(=O)=O + ClCl (chlorine) ⇌ CS(=O)(=O)c1cc(C(=O)O)oc1CCl + Cl (hydrogen chloride): chlorination of a saturated carbon, -104.0
- Cc1oc(C(=O)O)cc1S(C)(=O)=O + CN (methylamine) ⇌ CNC(=O)c1cc(S(C)(=O)=O)c(C)o1 + O (water): condensation of the acid with methylamine, -38.3
- ON=Cc1ncsn1 + O[N+](=O)[O-] (nitric acid) ⇌ O=[N+]([O-])c1nc(C=NO)ns1 + O (water): nitration of the aromatic ring with nitric acid, -84.7
- ON=Cc1ncsn1 + ClCl (chlorine) ⇌ ON=Cc1nsc(Cl)n1 + Cl (hydrogen chloride): chlorination of the aromatic ring, -110.5
- Fc1ccc(C2CCCCC2)cc1 ((4-fluorophenyl)cyclohexane) + O[N+](=O)[O-] (nitric acid) ⇌ O=[N+]([O-])c1cc(F)ccc1C1CCCCC1 + O (water): nitration of the aromatic ring with nitric acid, -110.8
- Fc1ccc(C2CCCCC2)cc1 ((4-fluorophenyl)cyclohexane) + O[N+](=O)[O-] (nitric acid) ⇌ O=[N+]([O-])c1cc(C2CCCCC2)ccc1F + O (water): nitration of the aromatic ring with nitric acid, -100.5
- CSc1cnccc1N + ClCl (chlorine) ⇌ CSc1cnc(Cl)cc1N + Cl (hydrogen chloride): chlorination of the aromatic ring, -130.0
- CSc1cnccc1N + ClCl (chlorine) ⇌ CSc1cncc(Cl)c1N + Cl (hydrogen chloride): chlorination of the aromatic ring, -124.6
- CC(=S)S(C)(=O)=O + ClCl (chlorine) ⇌ CC(=S)S(=O)(=O)CCl + Cl (hydrogen chloride): chlorination of a saturated carbon, -89.9
- CC(=S)S(C)(=O)=O + C (methane) ⇌ CC (ethane) + CS(=O)(=O)C=S: exchange of groups with methane, 42.7
- CN(C=Cc1ccc(C#N)cc1)CBr + O (water) ⇌ CN(CBr)CC(O)c1ccc(C#N)cc1: addition of water to the C=C bond, -19.9
- CN(C=Cc1ccc(C#N)cc1)CBr + Cl (hydrogen chloride) ⇌ CN(CBr)C(Cl)Cc1ccc(C#N)cc1: addition of hydrogen chloride to the C=C bond, -36.6